# Computed isomers (gas phase, 298.15 K, from a machine-learned potential, ±0.8 kJ/mol)

## C11H9NO2

| isomer | ΔH relative to the lowest isomer listed (kJ/mol) |
| --- | --- |
| C#C/C(O)=C/C(=O)Cc1ccncc1 | 0 |
| C#C/C(O)=C\C(=O)Cc1ccncc1 | 39 |

## C3H7FN2

| isomer | ΔH relative to the lowest isomer listed (kJ/mol) |
| --- | --- |
| N/C=N/CCF | 0 |
| N/C=N\CCF | 5 |